# Calculated bonds broken and formed (isolated molecules, 298.15 K, bond dissociation enthalpies in kJ/mol, machine-learned potential, ±3 kJ/mol)

O=C(O)c1cccc(C(=O)OCBr)c1 + Br -> O=C(O)c1cccc(Br)c1 + O=COCBr
Broken: C-C in O=C(O)c1cccc(C(=O)OCBr)c1 454.3, Br-H in Br 364.7
Formed: C-Br in O=C(O)c1cccc(Br)c1 342.1, C-H in O=COCBr 409.7
ΔH = 819.0 - 751.8 = 67.2 kJ/mol